**Computed reaction thermochemistry (isolated molecules, 298.15 K, ±0.019 eV)**

{"reaction": "CS(=O)(=O)C=N + hydrogen ([H][H]) ⇌ CS(=O)(=O)CN", "type": "hydrogenation of the C=N bond", "reaction_enthalpy_ev": -1.319, "delta_g_ev": -0.950}